Geometry, calculated (isolated molecules, Å, at the energy minimum):

17
C4H7N3O3
O -2.5946 -1.1417 0.8836
N 0.6844 1.4822 1.1634
H -1.2241 -0.1925 -1.0918
O 1.4489 2.6244 -0.5644
H 1.1620 -2.7407 -0.7576
C -0.7463 -0.1594 -0.1103
C 0.1763 1.0154 -0.0294
H 1.4332 -1.0829 -1.3368
O -0.0298 -1.3636 0.1152
C 0.6778 -1.8089 -1.0305
C 1.4349 2.4493 0.7560
N -1.7512 -0.0015 0.8933
N 0.5922 1.6480 -1.0880
H -1.3007 0.0354 1.8039
H -0.0070 -1.9822 -1.8640
H -1.9939 -1.8991 0.9120
H 2.0379 3.1178 1.3454

Structure: CO[C@@H](NO)c1ncon1